Effects of one substituent, computed (isolated molecules, 298.15 K, machine-learned potential, ±2 kJ/mol)

Bond dissociation enthalpy:

| substituent | molecule | product | bond dissociation enthalpy (kJ/mol) |
| --- | --- | --- | --- |
| H | COCc1ccc(N)cc1 | CO[CH]c1ccc(N)cc1 + [H] | 350.3 |
| trimethylsilyl | C[Si](C)(C)COCc1ccc(N)cc1 | C[Si](C)(C)CO[CH]c1ccc(N)cc1 + [H] | 350.9 |
| 4-aminophenyl | Nc1ccc(COCc2ccc(N)cc2)cc1 | Nc1ccc([CH]OCc2ccc(N)cc2)cc1 + [H] | 354.0 |
| trifluoromethyl | Nc1ccc(COCC(F)(F)F)cc1 | Nc1ccc([CH]OCC(F)(F)F)cc1 + [H] | 357.4 |
| bromo | Nc1ccc(COCBr)cc1 | Nc1ccc([CH]OCBr)cc1 + [H] | 362.7 |

Loss of hydrogen from the alcohol:

| substituent | molecule | product | reaction enthalpy (kJ/mol) |
| --- | --- | --- | --- |
| isopropyl | CC(C)CC(O)CC(C)C | CC(C)CC(=O)CC(C)C + [H][H] | 51.0 |
| carbamoyl | CC(C)CC(O)CC(N)=O | CC(C)CC(=O)CC(N)=O + [H][H] | 61.9 |
| carboxy | CC(C)CC(O)CC(=O)O | CC(C)CC(=O)CC(=O)O + [H][H] | 64.1 |
| trifluoromethyl | CC(C)CC(O)CC(F)(F)F | CC(C)CC(=O)CC(F)(F)F + [H][H] | 66.6 |
| chloro | CC(C)CC(O)CCl | CC(C)CC(=O)CCl + [H][H] | 73.9 |

Oxime formation with NO:

| substituent | molecule | product | reaction enthalpy (kJ/mol) |
| --- | --- | --- | --- |
| 2-thienyl | C[Si](C)(C)CC(=O)Cc1cccs1 | C[Si](C)(C)CC(Cc1cccs1)=NO + O | -46.0 |
| H | CC(=O)C[Si](C)(C)C | CC(C[Si](C)(C)C)=NO + O | -43.6 |
| cyanomethyl | C[Si](C)(C)CC(=O)CCC#N | C[Si](C)(C)CC(CCC#N)=NO + O | -41.4 |
| ethyl | CCCC(=O)C[Si](C)(C)C | CCCC(C[Si](C)(C)C)=NO + O | -33.5 |
| carboxymethyl | C[Si](C)(C)CC(=O)CCC(=O)O | C[Si](C)(C)CC(CCC(=O)O)=NO + O | -28.8 |